# Computed bond lengths and angles (isolated molecules, atoms numbered as in the SMILES, hydrogens last)

## CS(=O)(=O)c1cc2c(/C=N\[C@@H]3CCNC3)cncc2[nH]1

bond	length (Å)
C1-S2	1.764
S2=O3	1.428
S2=O4	1.435
S2-C5	1.748
C5:C6	1.370
C6:C7	1.428
C7:C8	1.407
C8-C9	1.487
C9=N10	1.273
N10-C11	1.455
C11-C12	1.544
C12-C13	1.548
C13-N14	1.464
N14-C15	1.457
C8:C16	1.385
C16:N17	1.352
N17:C18	1.322
C18:C19	1.397
C19:N20	1.371
N20:C5	1.372
C19:C7	1.409
C15-C11	1.540

angle	value (degrees)
C1-S2-O3	108.0
C1-S2-O4	108.0
C1-S2-C5	103.7
O3-S2-O4	121.6
O3-S2-C5	108.5
O4-S2-C5	105.7
S2-C5-C6	130.0
S2-C5-N20	119.0
C6-C5-N20	111.0
C5-C6-C7	105.7
C6-C7-C8	134.9
C6-C7-C19	107.3
C8-C7-C19	117.8
C7-C8-C9	123.3

## CS(=O)(=O)c1cc2c(cc1/C=N/O)CCC2

bond	length (Å)
C1-S2	1.767
S2=O3	1.433
S2=O4	1.435
S2-C5	1.774
C5:C6	1.395
C6:C7	1.384
C7:C8	1.395
C8:C9	1.384
C9:C10	1.400
C10-C11	1.471
C11=N12	1.279
N12-O13	1.396
C8-C14	1.506
C14-C15	1.539
C15-C16	1.539
C10:C5	1.407
C16-C7	1.506

angle	value (degrees)
C1-S2-O3	107.6
C1-S2-O4	107.9
C1-S2-C5	103.4
O3-S2-O4	119.7
O3-S2-C5	107.7
O4-S2-C5	109.4
S2-C5-C6	116.0
S2-C5-C10	122.4
C6-C5-C10	121.6
C5-C6-C7	119.0
C6-C7-C8	120.2
C6-C7-C16	129.4
C8-C7-C16	110.4
C7-C8-C9	120.8

## CS(=O)(=O)c1cc2c(cc1/C=N\O)CCC2

bond	length (Å)
C1-S2	1.767
S2=O3	1.435
S2=O4	1.433
S2-C5	1.772
C5:C6	1.394
C6:C7	1.385
C7:C8	1.394
C8:C9	1.386
C9:C10	1.397
C10-C11	1.481
C11=N12	1.279
N12-O13	1.403
C8-C14	1.506
C14-C15	1.539
C15-C16	1.539
C10:C5	1.403
C16-C7	1.506

angle	value (degrees)
C1-S2-O3	108.0
C1-S2-O4	107.8
C1-S2-C5	103.4
O3-S2-O4	119.8
O3-S2-C5	109.0
O4-S2-C5	107.7
S2-C5-C6	116.8
S2-C5-C10	121.4
C6-C5-C10	121.8
C5-C6-C7	118.7
C6-C7-C8	120.3
C6-C7-C16	129.3
C8-C7-C16	110.4
C7-C8-C9	120.9

## CS(=O)(=O)c1cc2c(cc1O)CCSC2

bond	length (Å)
C1-S2	1.765
S2=O3	1.446
S2=O4	1.430
S2-C5	1.750
C5:C6	1.393
C6:C7	1.388
C7:C8	1.405
C8:C9	1.391
C9:C10	1.391
C10-O11	1.347
C8-C12	1.512
C12-C13	1.518
C13-S14	1.802
S14-C15	1.801
C10:C5	1.402
C15-C7	1.508

angle	value (degrees)
C1-S2-O3	106.9
C1-S2-O4	108.0
C1-S2-C5	104.0
O3-S2-O4	119.8
O3-S2-C5	107.4
O4-S2-C5	109.5
S2-C5-C6	118.5
S2-C5-C10	121.3
C6-C5-C10	120.2
C5-C6-C7	121.6
C6-C7-C8	118.5
C6-C7-C15	118.2
C8-C7-C15	123.3
C7-C8-C9	119.6